# Computed conformers of COCC(=O)O/N=C\C#N (isolated molecules, atoms numbered as in the SMILES, hydrogens last, from a machine-learned potential, ±0.1 kcal/mol)

| conformer | shape | energy above the lowest (kcal/mol) |
| --- | --- | --- |
| 1 | C1-O2-C3-C4 -75°; O2-C3-C4-O5 2°; C3-C4-O6-N7 -180°; C4-O6-N7-C8 -179° | 0.00 |
| 2 | C1-O2-C3-C4 -79°; O2-C3-C4-O5 177°; C3-C4-O6-N7 -175°; C4-O6-N7-C8 -170° | 0.87 |
| 3 | C1-O2-C3-C4 76°; O2-C3-C4-O5 -2°; C3-C4-O6-N7 -1°; C4-O6-N7-C8 -179° | 0.96 |
| 4 | C1-O2-C3-C4 180°; O2-C3-C4-O5 0°; C3-C4-O6-N7 -180°; C4-O6-N7-C8 -179° | 1.41 |